# Bond lengths and angles, calculated (gas phase, atoms numbered as in the SMILES, hydrogens last)

## OCc1cnnc2c1[C@@](F)(/C=C(/C(F)F)C1CC1)CCS2

bond: length (Å)
O1-C2: 1.416
C2-C3: 1.513
C3:C4: 1.397
C4:N5: 1.327
N5:N6: 1.328
N6:C7: 1.334
C7:C8: 1.409
C8-C9: 1.515
C9-F10: 1.414
C9-C11: 1.507
C11=C12: 1.336
C12-C13: 1.504
C13-F14: 1.351
C13-F15: 1.375
C12-C16: 1.490
C16-C17: 1.510
C17-C18: 1.500
C9-C19: 1.523
C19-C20: 1.514
C20-S21: 1.802
C8:C3: 1.388
C18-C16: 1.500
S21-C7: 1.754

angle: value (degrees)
O1-C2-C3: 111.9
C2-C3-C4: 117.1
C2-C3-C8: 125.9
C4-C3-C8: 117.0
C3-C4-N5: 124.4
C4-N5-N6: 118.7
N5-N6-C7: 119.9
N6-C7-C8: 123.8
N6-C7-S21: 111.5
C8-C7-S21: 124.7
C7-C8-C9: 123.4
C7-C8-C3: 115.5
C9-C8-C3: 121.1
C8-C9-F10: 106.1

## OCc1cnnc2c1[C@@](F)(/C=C(\C(F)F)C1CC1)CCS2

bond: length (Å)
O1-C2: 1.416
C2-C3: 1.505
C3:C4: 1.396
C4:N5: 1.330
N5:N6: 1.323
N6:C7: 1.336
C7:C8: 1.405
C8-C9: 1.513
C9-F10: 1.410
C9-C11: 1.510
C11=C12: 1.337
C12-C13: 1.503
C13-F14: 1.359
C13-F15: 1.364
C12-C16: 1.488
C16-C17: 1.500
C17-C18: 1.502
C9-C19: 1.523
C19-C20: 1.512
C20-S21: 1.807
C8:C3: 1.390
C18-C16: 1.507
S21-C7: 1.756

angle: value (degrees)
O1-C2-C3: 108.4
C2-C3-C4: 119.5
C2-C3-C8: 123.4
C4-C3-C8: 117.1
C3-C4-N5: 124.0
C4-N5-N6: 119.3
N5-N6-C7: 119.9
N6-C7-C8: 123.7
N6-C7-S21: 110.4
C8-C7-S21: 125.9
C7-C8-C9: 122.7
C7-C8-C3: 115.9
C9-C8-C3: 121.4
C8-C9-F10: 106.1

## COc1ccc(/C(=N\O)N(C)C)c(S(N)(=O)=O)c1

bond: length (Å)
C1-O2: 1.418
O2-C3: 1.353
C3:C4: 1.396
C4:C5: 1.382
C5:C6: 1.397
C6-C7: 1.489
C7=N8: 1.292
N8-O9: 1.434
C7-N10: 1.371
N10-C11: 1.451
N10-C12: 1.455
C6:C13: 1.392
C13-S14: 1.776
S14-N15: 1.628
S14=O16: 1.425
S14=O17: 1.427
C13:C18: 1.395
C18:C3: 1.391

angle: value (degrees)
C1-O2-C3: 116.9
O2-C3-C4: 116.1
O2-C3-C18: 124.2
C4-C3-C18: 119.7
C3-C4-C5: 120.0
C4-C5-C6: 121.3
C5-C6-C7: 117.8
C5-C6-C13: 117.8
C7-C6-C13: 124.4
C6-C7-N8: 124.1
C6-C7-N10: 117.4
N8-C7-N10: 118.2
C7-N8-O9: 110.6
C7-N10-C11: 116.2

## CC(=O)N/C=C/c1cc(NO)nc2c3c(c(C)cc12)CCO3

bond: length (Å)
C1-C2: 1.506
C2=O3: 1.213
C2-N4: 1.377
N4-C5: 1.388
C5=C6: 1.339
C6-C7: 1.466
C7:C8: 1.369
C8:C9: 1.419
C9-N10: 1.392
N10-O11: 1.411
C9:N12: 1.306
N12:C13: 1.364
C13:C14: 1.407
C14:C15: 1.372
C15:C16: 1.404
C16-C17: 1.500
C16:C18: 1.381
C18:C19: 1.415
C15-C20: 1.506
C20-C21: 1.536
C21-O22: 1.445
C19:C7: 1.438
C19:C13: 1.417
O22-C14: 1.357

angle: value (degrees)
C1-C2-O3: 123.2
C1-C2-N4: 114.8
O3-C2-N4: 122.0
C2-N4-C5: 122.3
N4-C5-C6: 123.9
C5-C6-C7: 122.6
C6-C7-C8: 120.9
C6-C7-C19: 120.7
C8-C7-C19: 118.4
C7-C8-C9: 119.4
C8-C9-N10: 118.6
C8-C9-N12: 124.4
N10-C9-N12: 116.9
C9-N10-O11: 113.0

## C/C(=C\S)[N+](=O)[O-]

bond: length (Å)
C1-C2: 1.486
C2=C3: 1.336
C3-S4: 1.740
C2-N5: 1.466
N5=O6: 1.224
N5-O7: 1.224

angle: value (degrees)
C1-C2-C3: 127.9
C1-C2-N5: 115.8
C3-C2-N5: 116.3
C2-C3-S4: 122.7
C2-N5-O6: 116.2
C2-N5-O7: 119.3
O6-N5-O7: 124.5

## CC(=O)CCC(OC(C)=O)OC(C)=O

bond: length (Å)
C1-C2: 1.508
C2=O3: 1.212
C2-C4: 1.516
C4-C5: 1.530
C5-C6: 1.509
C6-O7: 1.425
O7-C8: 1.353
C8-C9: 1.497
C8=O10: 1.203
C6-O11: 1.408
O11-C12: 1.366
C12-C13: 1.494
C12=O14: 1.198

angle: value (degrees)
C1-C2-O3: 121.5
C1-C2-C4: 117.2
O3-C2-C4: 121.3
C2-C4-C5: 114.6
C4-C5-C6: 111.5
C5-C6-O7: 111.4
C5-C6-O11: 107.7
O7-C6-O11: 106.0
C6-O7-C8: 115.4
O7-C8-C9: 110.8
O7-C8-O10: 123.3
C9-C8-O10: 126.0
C6-O11-C12: 115.9
O11-C12-C13: 110.1